**Computed hydrogenation of the C=O bond with [H][H] by substituent (gas phase, 298.15 K, machine-learned potential, ±0.02 eV)**

substituent: molecule; product; reaction enthalpy (eV)
2-hydroxyethyl: O=C(CCO)CB(O)O; OCCC(O)CB(O)O; -0.479
carboxymethyl: O=C(O)CC(=O)CB(O)O; O=C(O)CC(O)CB(O)O; -0.599
H: O=CCB(O)O; OCCB(O)O; -0.652
chloromethyl: O=C(CCl)CB(O)O; OB(O)CC(O)CCl; -0.750
methyl: CC(=O)CB(O)O; CC(O)CB(O)O; -0.482
cyanomethyl: N#CCC(=O)CB(O)O; N#CCC(O)CB(O)O; -0.717
4-nitrophenyl: O=C(CB(O)O)c1ccc([N+](=O)[O-])cc1; O=[N+]([O-])c1ccc(C(O)CB(O)O)cc1; -0.514
vinyl: C=CC(=O)CB(O)O; C=CC(O)CB(O)O; -0.481